Reaction energies (calculated, gas phase, 298.15 K, machine-learned potential, ±1.1 kcal/mol)

reaction: type, heat of reaction (kcal/mol), ΔG (kcal/mol)
- COCC(=O)N(C(=O)CF)c1c(F)nc(F)nc1C(F)(F)F + water (O) = COCC(=O)Nc1c(F)nc(F)nc1C(F)(F)F + O=C(O)CF: hydrolysis of the C(=O)-N bond, -7.7, -10.4
- COCC(=O)N(C(=O)CF)c1c(F)nc(F)nc1C(F)(F)F + methane (C) = CCF + COCC(=O)N(C=O)c1c(F)nc(F)nc1C(F)(F)F: exchange of groups with methane, 1.0, -1.4
- COCC(=O)N(C(=O)CF)c1c(F)nc(F)nc1C(F)(F)F + chlorine (ClCl) = COCC(=O)N(C(=O)C(F)Cl)c1c(F)nc(F)nc1C(F)(F)F + hydrogen chloride (Cl): chlorination of a saturated carbon, -25.7, -24.8
- COCC(=O)N(C(=O)CF)c1c(F)nc(F)nc1C(F)(F)F + methane (C) = CCOC + O=CN(C(=O)CF)c1c(F)nc(F)nc1C(F)(F)F: exchange of groups with methane, 5.5, 2.4
- COCC(=O)NC1CCC([Si](C)(C)C)C1 + water (O) = COCC(=O)O + C[Si](C)(C)C1CCC(N)C1: hydrolysis of the C(=O)-N bond, 10.5, 7.7
- COCC(=O)NC1CCC([Si](C)(C)C)C1 + chlorine (ClCl) = COCC(=O)NC1CC([Si](C)(C)C)CC1Cl + hydrogen chloride (Cl): chlorination of a saturated carbon, -31.8, -31.9
- COCC(=O)NC1CCC([Si](C)(C)C)C1 + methane (C) = CCOC + C[Si](C)(C)C1CCC(NC=O)C1: exchange of groups with methane, 9.3, 6.5
- COCC(=O)NC1CCC([Si](C)(C)C)C1 + methane (C) = CC(=O)NC1CCC([Si](C)(C)C)C1 + dimethyl ether (COC): exchange of groups with methane, 6.2, 3.5
- COCC(=O)Nc1nnco1 + nitric acid (O[N+](=O)[O-]) = COCC(=O)Nc1nnc([N+](=O)[O-])o1 + water (O): nitration of the aromatic ring with nitric acid, -16.0, -14.6
- COCC(=O)Nc1nnco1 + methane (C) = CCOC + O=CNc1nnco1: exchange of groups with methane, 7.3, 5.1
- COCC(=O)Nc1nnco1 + water (O) = COCC(=O)O + Nc1nnco1: hydrolysis of the C(=O)-N bond, 0.0, -1.2
- COCC(=O)Nc1nnco1 + chlorine (ClCl) = COCC(=O)Nc1nnc(Cl)o1 + hydrogen chloride (Cl): chlorination of the aromatic ring, -24.2, -23.5
- COCC(=O)c1c[nH]c(Oc2cnccc2CO)n1 + hydroxylamine (NO) = COCC(=NO)c1c[nH]c(Oc2cnccc2CO)n1 + water (O): oxime formation, -8.0, -7.1
- COCC(=O)c1c[nH]c(Oc2cnccc2CO)n1 + methylamine (CN) = CN=C(COC)c1c[nH]c(Oc2cnccc2CO)n1 + water (O): imine formation with methylamine, -0.3, 1.1
- COCC(=O)c1c[nH]c(Oc2cnccc2CO)n1 + methanol (CO) = COCC(O)(OC)c1c[nH]c(Oc2cnccc2CO)n1: addition of methanol to the carbonyl group, -4.0, 8.1
- COCC(=O)c1c[nH]c(Oc2cnccc2CO)n1 + chlorine (ClCl) = COCC(=O)c1nc(Oc2cnccc2CO)[nH]c1Cl + hydrogen chloride (Cl): chlorination of the aromatic ring, -22.1, -21.9
- COCC(=O)c1cc(C(C)(C)C)cc2c(B(O)O)cnnc12 + hydrogen cyanide (C#N) = COCC(O)(C#N)c1cc(C(C)(C)C)cc2c(B(O)O)cnnc12: addition of hydrogen cyanide to the carbonyl group, -9.8, 1.9
- COCC(=O)c1cc(C(C)(C)C)cc2c(B(O)O)cnnc12 + methane (C) = CC(=O)c1cc(C(C)(C)C)cc2c(B(O)O)cnnc12 + dimethyl ether (COC): exchange of groups with methane, 4.3, 2.0
- COCC(=O)c1cc(C(C)(C)C)cc2c(B(O)O)cnnc12 + methanol (CO) = COCC(O)(OC)c1cc(C(C)(C)C)cc2c(B(O)O)cnnc12: addition of methanol to the carbonyl group, -9.4, 3.6
- COCC(=O)c1cc(C(C)(C)C)cc2c(B(O)O)cnnc12 + methane (C) = ethane (CC) + COCC(=O)c1cc(C(C)C)cc2c(B(O)O)cnnc12: exchange of groups with methane, 4.5, 2.8
- COCC(=O)c1nc2c(COC=O)cc(N[Si](C)(C)C)cc2s1 + methane (C) = methyl formate (COC=O) + COCC(=O)c1nc2c(C)cc(N[Si](C)(C)C)cc2s1: exchange of groups with methane, 3.3, 0.2
- COCC(=O)c1nc2c(COC=O)cc(N[Si](C)(C)C)cc2s1 + nitric acid (O[N+](=O)[O-]) = COCC(=O)c1nc2c(COC=O)cc(N[Si](C)(C)C)c([N+](=O)[O-])c2s1 + water (O): nitration of the aromatic ring with nitric acid, -30.8, -28.7
- COCC(=O)c1nc2c(COC=O)cc(N[Si](C)(C)C)cc2s1 + methane (C) = COCC=O + Cc1nc2c(COC=O)cc(N[Si](C)(C)C)cc2s1: exchange of groups with methane, 8.8, 4.8
- COCC(=O)c1nc2c(COC=O)cc(N[Si](C)(C)C)cc2s1 + chlorine (ClCl) = COC(Cl)C(=O)c1nc2c(COC=O)cc(N[Si](C)(C)C)cc2s1 + hydrogen chloride (Cl): chlorination of a saturated carbon, -28.6, -28.0